**Computed tautomers (gas phase, 298.15 K, ±0.3 to 0.9 kcal/mol)**

{"tautomer_a": "CC(CCC(N)=O)ON=O", "tautomer_b": "CC(CC=C(N)O)ON=O", "delta_h_a_to_b_kcal_per_mol": 21.6, "delta_g_a_to_b_kcal_per_mol": 23.0, "b_at_equilibrium": "<1"}
{"tautomer_a": "CC(CCC(N)=O)ON=O", "tautomer_b": "CC(CCC(=N)O)ON=O", "delta_h_a_to_b_kcal_per_mol": 13.7, "delta_g_a_to_b_kcal_per_mol": 14.4, "b_at_equilibrium": "<1"}
{"tautomer_a": "CC(C)(S)CC=O", "tautomer_b": "CC(C)(S)C=CO", "delta_h_a_to_b_kcal_per_mol": 6.0, "delta_g_a_to_b_kcal_per_mol": 6.4, "b_at_equilibrium": "<1"}
{"tautomer_a": "CC(=O)c1cocc1F", "tautomer_b": "C=C(O)c1cocc1F", "delta_h_a_to_b_kcal_per_mol": 11.0, "delta_g_a_to_b_kcal_per_mol": 11.4, "b_at_equilibrium": "<1"}
{"tautomer_a": "CC(C)CC(=O)CCc1ccccc1", "tautomer_b": "CC(C)CC(O)=CCc1ccccc1", "delta_h_a_to_b_kcal_per_mol": 11.0, "delta_g_a_to_b_kcal_per_mol": 10.7, "b_at_equilibrium": "<1"}
{"tautomer_a": "CC(C)CC(=O)CCc1ccccc1", "tautomer_b": "CC(C)C=C(O)CCc1ccccc1", "delta_h_a_to_b_kcal_per_mol": 12.0, "delta_g_a_to_b_kcal_per_mol": 11.3, "b_at_equilibrium": "<1"}
{"tautomer_a": "C[Si](C)(C)NC(=O)NC(=O)O", "tautomer_b": "C[Si](C)(C)NC(=O)N=C(O)O", "delta_h_a_to_b_kcal_per_mol": 10.7, "delta_g_a_to_b_kcal_per_mol": 11.2, "b_at_equilibrium": "<1"}
{"tautomer_a": "C[Si](C)(C)NC(=O)NC(=O)O", "tautomer_b": "C[Si](C)(C)NC(O)=NC(=O)O", "delta_h_a_to_b_kcal_per_mol": 9.6, "delta_g_a_to_b_kcal_per_mol": 10.1, "b_at_equilibrium": "<1"}
{"tautomer_a": "C[Si](C)(C)NC(=O)NC(=O)O", "tautomer_b": "C[Si](C)(C)N=C(O)NC(=O)O", "delta_h_a_to_b_kcal_per_mol": 17.5, "delta_g_a_to_b_kcal_per_mol": 17.6, "b_at_equilibrium": "<1"}
{"tautomer_a": "C#CCCC(=O)OC(C)C", "tautomer_b": "C#CCC=C(O)OC(C)C", "delta_h_a_to_b_kcal_per_mol": 26.6, "delta_g_a_to_b_kcal_per_mol": 26.7, "b_at_equilibrium": "<1"}
{"tautomer_a": "C=Cc1cc(C(N)=O)no1", "tautomer_b": "C=Cc1cc(C(=N)O)no1", "delta_h_a_to_b_kcal_per_mol": 12.7, "delta_g_a_to_b_kcal_per_mol": 13.4, "b_at_equilibrium": "<1"}
{"tautomer_a": "NCCOC(=O)C(O)CN", "tautomer_b": "NCCOC(O)C(=O)CN", "delta_h_a_to_b_kcal_per_mol": 14.8, "delta_g_a_to_b_kcal_per_mol": 15.4, "b_at_equilibrium": "<1"}
{"tautomer_a": "NCCOC(=O)C(O)CN", "tautomer_b": "N=CC(O)C(O)OCCN", "delta_h_a_to_b_kcal_per_mol": 21.7, "delta_g_a_to_b_kcal_per_mol": 21.6, "b_at_equilibrium": "<1"}
{"tautomer_a": "NCCOC(=O)C(O)CN", "tautomer_b": "NC=C(O)C(O)OCCN", "delta_h_a_to_b_kcal_per_mol": 21.9, "delta_g_a_to_b_kcal_per_mol": 22.6, "b_at_equilibrium": "<1"}
{"tautomer_a": "NCCOC(=O)C(O)CN", "tautomer_b": "NCCOC(O)=C(O)CN", "delta_h_a_to_b_kcal_per_mol": 24.8, "delta_g_a_to_b_kcal_per_mol": 24.6, "b_at_equilibrium": "<1"}
{"tautomer_a": "O=C=CC=Cc1ccncc1", "tautomer_b": "OC#CC=Cc1ccncc1", "delta_h_a_to_b_kcal_per_mol": 31.9, "delta_g_a_to_b_kcal_per_mol": 31.4, "b_at_equilibrium": "<1"}
{"tautomer_a": "O=CNCN(c1nnn[nH]1)c1onc(C(F)(F)C=O)c1O", "tautomer_b": "O=CC(F)(F)c1noc(N(CN=CO)c2nnn[nH]2)c1O", "delta_h_a_to_b_kcal_per_mol": 15.8, "delta_g_a_to_b_kcal_per_mol": 15.0, "b_at_equilibrium": "<1"}
{"tautomer_a": "O=CNCN(c1nnn[nH]1)c1onc(C(F)(F)C=O)c1O", "tautomer_b": "O=CNCN(c1nn[nH]n1)c1onc(C(F)(F)C=O)c1O", "delta_h_a_to_b_kcal_per_mol": 4.5, "delta_g_a_to_b_kcal_per_mol": 4.1, "b_at_equilibrium": "<1"}
{"tautomer_a": "O=CNCN(c1nnn[nH]1)c1onc(C(F)(F)C=O)c1O", "tautomer_b": "O=CC(F)(F)c1noc(N(CN=CO)c2nn[nH]n2)c1O", "delta_h_a_to_b_kcal_per_mol": 14.3, "delta_g_a_to_b_kcal_per_mol": 14.7, "b_at_equilibrium": "<1"}
{"tautomer_a": "CC(=O)c1cccc(Br)c1", "tautomer_b": "C=C(O)c1cccc(Br)c1", "delta_h_a_to_b_kcal_per_mol": 12.0, "delta_g_a_to_b_kcal_per_mol": 12.3, "b_at_equilibrium": "<1"}
{"tautomer_a": "C=Cc1cncc(C(C)=O)c1", "tautomer_b": "C=Cc1cncc(C(=C)O)c1", "delta_h_a_to_b_kcal_per_mol": 11.9, "delta_g_a_to_b_kcal_per_mol": 12.3, "b_at_equilibrium": "<1"}